**Vibrations (calculated, gas phase, harmonic)**

C[C@@H]1CC[C@@](C)(OC(F)(F)F)CC[C@H]2COCC[C@H]21, C14H23F3O2:

Frequencies (harmonic, cm-1): 35, 58, 67, 75, 117, 143, 168, 190, 216, 226, 239, 258, 275, 288, 315, 326, 341, 362, 369, 383, 413, 436, 445, 465, 477, 512, 519, 550, 572, 590, 634, 681, 694, 735, 798, 808, 840, 860, 869, 884, 917, 939, 950, 958, 979, 987, 995, 1022, 1049, 1062, 1074, 1079, 1095, 1100, 1106, 1148, 1161, 1166, 1178, 1183, 1205, 1212, 1224, 1237, 1251, 1269, 1276, 1286, 1296, 1311, 1319, 1333, 1341, 1353, 1362, 1367, 1379, 1386, 1388, 1403, 1407, 1412, 1417, 1418, 1424, 1431, 1476, 1483, 1489, 1492, 1501, 1502, 1504, 1510, 1512, 1513, 1517, 2966, 2971, 2976, 3025, 3028, 3033, 3033, 3036, 3044, 3050, 3051, 3077, 3079, 3088, 3089, 3090, 3097, 3100, 3106, 3108, 3120, 3130, 3146
Zero-point energy: 9.920 eV
Entropy at 298.15 K (vibrations below 60 cm^-1 counted as 60): 556.7 J/(mol K)
Rotational constants (GHz): 0.550, 0.266, 0.242

C[C@@H]1CC[C@](C)(OC(F)(F)F)CC[C@@H]2COCC[C@@H]21, C14H23F3O2:

Frequencies (harmonic, cm-1): 38, 51, 60, 104, 138, 164, 177, 181, 195, 223, 252, 260, 274, 294, 303, 319, 342, 352, 368, 376, 400, 433, 441, 492, 496, 512, 530, 562, 595, 623, 630, 642, 694, 747, 784, 805, 821, 856, 866, 903, 916, 922, 940, 968, 972, 993, 1000, 1013, 1046, 1049, 1066, 1074, 1088, 1099, 1114, 1139, 1159, 1169, 1173, 1186, 1206, 1219, 1228, 1234, 1249, 1265, 1278, 1298, 1303, 1321, 1324, 1332, 1338, 1345, 1355, 1372, 1382, 1391, 1393, 1408, 1411, 1412, 1418, 1422, 1430, 1442, 1484, 1488, 1497, 1499, 1503, 1504, 1506, 1511, 1512, 1518, 1524, 2950, 2975, 2986, 2990, 3024, 3029, 3035, 3043, 3050, 3054, 3055, 3062, 3080, 3083, 3092, 3098, 3104, 3108, 3110, 3114, 3115, 3134, 3145
Zero-point energy: 9.928 eV
Entropy at 298.15 K (vibrations below 60 cm^-1 counted as 60): 554.0 J/(mol K)
Rotational constants (GHz): 0.723, 0.207, 0.184

CC(C)[C@@]1(/C=C/[C@H]2CC[C@@H](C)C2)CCC[C@@H]2CC[C@@H]3CCO[C@H]3[C@H]21, C23H38O:

Frequencies (harmonic, cm-1): 15, 33, 37, 51, 65, 81, 84, 101, 107, 130, 149, 172, 180, 202, 216, 236, 243, 247, 266, 279, 292, 306, 328, 335, 363, 381, 397, 409, 423, 426, 442, 457, 491, 497, 521, 541, 556, 584, 621, 636, 678, 719, 732, 779, 787, 824, 845, 856, 872, 878, 887, 891, 898, 914, 920, 926, 934, 938, 957, 971, 974, 980, 987, 991, 1010, 1019, 1028, 1031, 1044, 1047, 1058, 1074, 1087, 1099, 1105, 1122, 1125, 1130, 1138, 1143, 1153, 1157, 1161, 1187, 1192, 1197, 1204, 1211, 1217, 1226, 1234, 1244, 1251, 1263, 1271, 1277, 1293, 1294, 1296, 1302, 1306, 1323, 1329, 1334, 1338, 1343, 1349, 1349, 1354, 1356, 1369, 1375, 1380, 1382, 1384, 1387, 1391, 1395, 1399, 1401, 1406, 1408, 1414, 1421, 1423, 1487, 1490, 1490, 1491, 1493, 1499, 1501, 1502, 1503, 1506, 1506, 1510, 1516, 1517, 1529, 1538, 1705, 2932, 2993, 3002, 3003, 3011, 3014, 3023, 3024, 3025, 3028, 3030, 3031, 3035, 3035, 3036, 3040, 3041, 3048, 3050, 3051, 3059, 3067, 3075, 3078, 3084, 3088, 3088, 3094, 3098, 3098, 3104, 3104, 3106, 3114, 3119, 3135, 3182, 3193
Zero-point energy: 15.583 eV
Entropy at 298.15 K (vibrations below 60 cm^-1 counted as 60): 676.2 J/(mol K)
Rotational constants (GHz): 0.351, 0.135, 0.121

CC(C)[C@@]1(/C=C\[C@H]2CC[C@@H](C)C2)CCC[C@@H]2CC[C@@H]3CCO[C@@H]3[C@H]21, C23H38O:

Frequencies (harmonic, cm-1): 15, 27, 36, 50, 68, 88, 105, 112, 133, 146, 164, 177, 191, 211, 227, 241, 254, 267, 290, 295, 317, 322, 332, 352, 368, 392, 409, 412, 422, 435, 455, 489, 506, 524, 536, 547, 568, 587, 609, 618, 662, 696, 731, 753, 777, 800, 848, 855, 877, 880, 882, 897, 900, 926, 927, 937, 940, 956, 966, 968, 973, 979, 983, 991, 994, 1005, 1014, 1028, 1033, 1039, 1060, 1068, 1077, 1092, 1100, 1101, 1112, 1128, 1134, 1139, 1145, 1160, 1168, 1180, 1187, 1188, 1202, 1203, 1214, 1224, 1226, 1249, 1257, 1263, 1269, 1276, 1280, 1292, 1303, 1307, 1318, 1322, 1323, 1328, 1333, 1339, 1343, 1353, 1357, 1360, 1362, 1370, 1371, 1376, 1383, 1386, 1391, 1396, 1400, 1401, 1409, 1414, 1420, 1427, 1450, 1486, 1487, 1490, 1492, 1494, 1496, 1502, 1503, 1503, 1505, 1508, 1509, 1514, 1521, 1522, 1536, 1695, 2981, 2990, 2992, 3002, 3003, 3013, 3024, 3025, 3028, 3029, 3032, 3034, 3035, 3036, 3039, 3043, 3051, 3053, 3056, 3060, 3065, 3076, 3078, 3081, 3084, 3087, 3092, 3095, 3097, 3098, 3103, 3104, 3107, 3110, 3118, 3129, 3152, 3164
Zero-point energy: 15.596 eV
Entropy at 298.15 K (vibrations below 60 cm^-1 counted as 60): 661.2 J/(mol K)
Rotational constants (GHz): 0.288, 0.191, 0.164